Geometry (computed, isolated molecules, Å, at the energy minimum)

**C=C[C@H](CF)N/C=C\[N+](=O)[O-], C6H9FN2O2**

Rotational constants (GHz): 2.137, 0.505, 0.455

20
C=C[C@H](CF)N/C=C\[N+](=O)[O-]
C -2.4564 0.9254 0.5967
H 2.4280 -1.9051 -0.5856
C 1.2083 0.1273 -1.9146
H 1.8570 0.8988 -1.4994
H 0.1586 0.7974 0.6453
H 0.9999 -0.9154 1.9473
C 1.6721 -1.4016 0.0031
H -2.0108 -0.5936 -0.7526
N -0.2456 0.1206 0.0115
C -1.5812 0.1302 -0.0716
O -0.8228 2.0487 1.7379
F 1.9665 -0.6791 -2.7443
H -0.0293 -1.4784 -1.2722
N -2.0396 1.9144 1.5144
C 1.7421 -1.4049 1.3320
H -3.5202 0.8578 0.4728
O -2.9010 2.5988 2.0529
H 2.5513 -1.9099 1.8376
C 0.6005 -0.7196 -0.7999
H 0.4223 0.5881 -2.5114

**C=C[C@H](CF)N/C=C/[SiH3], C6H12FNSi**

Rotational constants (GHz): 2.096, 0.638, 0.518

21
C=C[C@H](CF)N/C=C/[SiH3]
N -0.4969 0.2290 1.2009
H -1.2169 0.8600 -3.1888
H -3.1561 -1.1761 -0.2750
C 1.7111 0.1069 0.1563
H -0.7291 -1.3038 -0.2210
H -1.4388 1.6118 -0.8697
C 0.8830 0.2882 1.2036
H 4.0923 1.3501 -0.4859
C -1.1988 -0.3583 0.0788
C -2.6281 -0.6343 0.5057
F -2.6399 -1.4100 1.6589
C -1.1276 0.1667 -2.3660
Si 3.5297 0.2727 0.3569
H -0.8913 -0.0215 2.0930
H 3.8163 0.5830 1.7744
H 1.2848 -0.1262 -0.8123
H 1.2868 0.5353 2.1795
C -1.2507 0.5701 -1.1038
H -0.9201 -0.8683 -2.6068
H -3.1487 0.2965 0.7318
H 4.2391 -0.9718 -0.0104

**C=C[C@H](CF)N/C=C/[Si](C)(C)C, C9H18FNSi**

Rotational constants (GHz): 1.443, 0.334, 0.306

30
C=C[C@H](CF)N/C=C/[Si](C)(C)C
H 2.9573 -1.9693 2.5343
H -2.8029 -1.4435 -3.1586
H -0.6094 1.9497 3.4857
H -0.7477 0.6439 -4.1928
H -2.0240 2.2987 -1.3579
H 1.6728 1.6654 2.6584
H 2.3219 -1.1011 3.9668
C -0.1466 0.4800 -3.2968
H 0.5801 -0.3008 -3.5260
C 0.9706 0.8397 2.6418
C -2.5117 1.3458 -1.5671
Si -1.2476 -0.0018 -1.8631
N 1.9753 -0.3307 0.7207
C -2.1614 -1.5794 -2.2861
C 1.4944 -0.4551 2.0812
H -1.4643 -2.3901 -2.5014
H -3.1452 1.1039 -0.7120
H -0.9873 0.1910 3.0675
C -0.2269 -0.2439 -0.3440
C 2.6220 -1.0101 2.9248
F 3.7068 -0.1376 2.8704
H 0.6944 -1.2010 2.0955
H 2.8791 0.1041 0.6409
H 0.3987 1.4026 -3.0927
H 1.6393 0.1604 -1.2435
H -0.7237 -0.4962 0.5884
C -0.2715 1.0032 3.0899
C 1.1128 -0.1099 -0.3347
H -3.1610 1.4798 -2.4341
H -2.7942 -1.8978 -1.4558

**C=C[C@H](CF)N/C=C\[Si](C)(C)C, C9H18FNSi**

Rotational constants (GHz): 1.283, 0.392, 0.338

30
C=C[C@H](CF)N/C=C\[Si](C)(C)C
H -0.7471 0.5299 -0.0991
H 0.9056 -4.3291 0.7035
C 0.3899 -4.0223 -0.2075
H -1.5738 -0.8079 -1.6092
H -1.6233 3.0091 0.7305
H 2.1806 -1.6128 0.4024
F -1.9940 2.1842 -1.0631
H 1.0919 -4.1155 -1.0372
C 1.2047 -1.1600 0.2617
H -1.0163 -2.5092 2.2861
H -0.4279 -4.7234 -0.3803
H 0.7673 3.1558 1.7717
C 0.2073 2.3451 -0.1923
C -1.1220 -1.8012 -1.6463
H 2.4330 3.8635 -0.7084
C -1.4722 -2.1707 1.3549
N 0.0559 0.9869 0.3077
H -2.3505 -2.7895 1.1627
C 1.0630 3.1624 0.7282
H -1.8126 -1.1456 1.5119
C 1.1861 0.1815 0.3696
Si -0.2474 -2.2736 -0.0566
H -1.9238 -2.5105 -1.8609
H 2.6942 4.4626 1.0205
H -1.1232 3.9632 -0.6969
H 0.6409 2.3640 -1.2005
H 2.0943 0.7409 0.5670
C -1.1711 2.9680 -0.2601
H -0.4274 -1.8141 -2.4871
C 2.1178 3.8683 0.3268

**C=C[C@H](CN)N/C=C/C(=O)O, C7H12N2O2**

Rotational constants (GHz): 2.102, 0.507, 0.434

23
C=C[C@H](CN)N/C=C/C(=O)O
H -1.6528 2.2756 0.5621
N 0.6539 -0.6618 -0.4678
C -0.1326 0.4853 -0.8655
H -0.6355 1.4616 -2.7053
C 1.0577 -0.8917 0.8024
O 2.0630 -1.5933 3.2318
C -2.1672 1.3585 0.3037
H 0.9775 0.7371 -2.6722
H 2.3430 -1.6760 4.1503
H -2.0760 -0.5310 -0.6003
N -0.5152 -0.6672 -2.9939
H -1.5245 -0.7269 -2.9790
H 0.6381 -1.4270 -1.1214
H 1.5550 -1.8405 0.9503
C 0.9245 -0.0505 1.8537
O 1.3532 0.3222 4.1476
C -1.5535 0.3933 -0.3765
C -0.0636 0.5857 -2.3886
H 0.4157 0.8970 1.7851
H -0.2359 -0.7124 -3.9631
H -3.1924 1.2579 0.6276
H 0.3250 1.3854 -0.4468
C 1.4426 -0.3814 3.1660

**C=C[C@H](CN)N/C=C\C(=O)O, C7H12N2O2**

Rotational constants (GHz): 1.905, 0.590, 0.537

23
C=C[C@H](CN)N/C=C\C(=O)O
O -1.8059 -2.0384 -0.2989
H 0.0835 1.5097 -2.4204
C -0.7849 -1.7781 1.8259
C 1.2227 0.7052 -0.0893
C 1.6927 0.6004 -1.5400
H 2.2117 -0.3489 -1.6662
H -0.3105 -0.6923 -0.5298
H -3.1441 -3.5180 0.7194
H -1.3526 1.4368 0.6336
C 0.1428 -0.8610 1.4355
C -0.6677 2.2629 0.4994
C 0.6037 2.0579 0.1629
H 0.7953 0.3889 -3.3710
H 1.2723 2.9037 0.0366
O -2.5715 -3.2278 1.4391
H 2.4100 1.4063 -1.7325
N 0.5332 0.6040 -2.4206
H 2.1032 0.6070 0.5531
H -1.0471 3.2624 0.6533
H 0.8197 -0.4576 2.1799
C -1.7270 -2.3246 0.8858
N 0.3349 -0.3949 0.1928
H -0.8144 -2.1036 2.8513